## Computed electron affinities of radicals (isolated molecules, 298.15 K, from a machine-learned potential, ±0.02 eV)

{"radical": "CC[C]1CC(=O)OC1=O", "anion": "CC[C-]1CC(=O)OC1=O", "electron_affinity_ev": 2.345}
{"radical": "CCC1[CH]C(=O)OC1=O", "anion": "CCC1[CH-]C(=O)OC1=O", "electron_affinity_ev": 2.559}
{"radical": "CO[C]1CC(=O)OC1=O", "anion": "CO[C-]1CC(=O)OC1=O", "electron_affinity_ev": 2.033}
{"radical": "COC1[CH]C(=O)OC1=O", "anion": "COC1[CH-]C(=O)OC1=O", "electron_affinity_ev": 2.868}
{"radical": "[NH]C1CC(=O)OC1=O", "anion": "[NH-]C1CC(=O)OC1=O", "electron_affinity_ev": 2.016}
{"radical": "N[C]1CC(=O)OC1=O", "anion": "N[C-]1CC(=O)OC1=O", "electron_affinity_ev": 1.835}
{"radical": "NC1[CH]C(=O)OC1=O", "anion": "NC1[CH-]C(=O)OC1=O", "electron_affinity_ev": 2.778}